## Calculated reaction enthalpies from bond strengths (gas phase, 298.15 K, bond dissociation enthalpies in kJ/mol, from a machine-learned potential, ±1.9 kJ/mol)

Cc1ccc([SiH3])o1 + N -> CN + [SiH3]c1ccco1
Broken: C-C in Cc1ccc([SiH3])o1 471.5, N-H in N 448.6
Formed: C-N in CN 352.4, C-H in [SiH3]c1ccco1 499.4
ΔH = 920.1 - 851.8 = 68.3 kJ/mol